## Conformers, computed (gas phase, atoms numbered as in the SMILES, hydrogens last, from a machine-learned potential, ±0.004 eV)

### CCNC(=O)n1nnc([N+](=O)[O-])n1

conformer: shape | ΔE (eV)
- 1: C1-C2-N3-C4 83°; C2-N3-C4-O5 4°; N3-C4-N6-N7 -178°; N8-C9-N10-O11 180° | 0.000
- 2: C1-C2-N3-C4 83°; C2-N3-C4-O5 4°; N3-C4-N6-N7 2°; N8-C9-N10-O11 179° | 0.009
- 3: C1-C2-N3-C4 -158°; C2-N3-C4-O5 2°; N3-C4-N6-N7 2°; N8-C9-N10-O11 -179° | 0.027
- 4: C1-C2-N3-C4 -109°; C2-N3-C4-O5 -167°; N3-C4-N6-N7 -145°; N8-C9-N10-O11 -11° | 0.268
- 5: C1-C2-N3-C4 179°; C2-N3-C4-O5 -179°; N3-C4-N6-N7 -180°; N8-C9-N10-O11 0° | 0.306

### CC(=O)Nc1cc(OC(C)=O)cc([N+](=O)[O-])c1

- 1: C1-C2-N4-C5 179°; C2-N4-C5-C6 0°; C6-C7-O8-C9 -125°; C7-O8-C9-C10 179°; C12-C13-N14-O15 0° | 0.000
- 2: C1-C2-N4-C5 177°; C2-N4-C5-C6 4°; C6-C7-O8-C9 105°; C7-O8-C9-C10 -179°; C12-C13-N14-O15 179° | 0.002
- 3: C1-C2-N4-C5 -177°; C2-N4-C5-C6 -3°; C6-C7-O8-C9 -105°; C7-O8-C9-C10 -178°; C12-C13-N14-O15 0° | 0.004
- 4: C1-C2-N4-C5 -179°; C2-N4-C5-C6 176°; C6-C7-O8-C9 52°; C7-O8-C9-C10 178°; C12-C13-N14-O15 -2° | 0.033
- 5: C1-C2-N4-C5 3°; C2-N4-C5-C6 -45°; C6-C7-O8-C9 56°; C7-O8-C9-C10 -180°; C12-C13-N14-O15 -179° | 0.118

### O=C(c1cccnn1)[C@@H]1C[C@@H](Sc2nnns2)CN1

- 1: O1-C2-C3-C4 1°; O1-C2-C9-C10 106°; C10-C11-S12-C13 -170°; C11-S12-C13-N14 0°; hydrogen bond N19-H···O1 2.16 Å | 0.000
- 2: O1-C2-C3-C4 -4°; O1-C2-C9-C10 112°; C10-C11-S12-C13 -79°; C11-S12-C13-N14 -1° | 0.008
- 3: O1-C2-C3-C4 -3°; O1-C2-C9-C10 114°; C10-C11-S12-C13 -171°; C11-S12-C13-N14 2° | 0.042
- 4: O1-C2-C3-C4 9°; O1-C2-C9-C10 -1°; C10-C11-S12-C13 -169°; C11-S12-C13-N14 -1° | 0.047
- 5: O1-C2-C3-C4 -4°; O1-C2-C9-C10 6°; C10-C11-S12-C13 -172°; C11-S12-C13-N14 -1° | 0.053

### O=C(c1cccnn1)[C@@H]1C[C@H](Sc2nnns2)CN1

- 1: O1-C2-C3-C4 -19°; O1-C2-C9-C10 126°; C10-C11-S12-C13 -57°; C11-S12-C13-N14 4° | 0.000
- 2: O1-C2-C3-C4 2°; O1-C2-C9-C10 106°; C10-C11-S12-C13 175°; C11-S12-C13-N14 -3° | 0.043
- 3: O1-C2-C3-C4 -5°; O1-C2-C9-C10 111°; C10-C11-S12-C13 72°; C11-S12-C13-N14 4°; hydrogen bond N19-H···O1 2.15 Å | 0.055
- 4: O1-C2-C3-C4 -3°; O1-C2-C9-C10 110°; C10-C11-S12-C13 72°; C11-S12-C13-N14 3°; hydrogen bond N19-H···O1 2.15 Å | 0.056
- 5: O1-C2-C3-C4 -3°; O1-C2-C9-C10 115°; C10-C11-S12-C13 170°; C11-S12-C13-N14 -1° | 0.092

### NNc1cccc(/C=C/[C@@]2(C(F)(F)F)CCC[C@H](CCO)CC2)c1

- 1: H25-N1-N2-C3 -84°; N1-N2-C3-C4 25°; C6-C7-C8-C9 -156°; C8-C9-C10-C11 116°; C9-C10-C11-F12 60° | 0.000
- 2: H25-N1-N2-C3 92°; N1-N2-C3-C4 -160°; C6-C7-C8-C9 19°; C8-C9-C10-C11 116°; C9-C10-C11-F12 53° | 0.021
- 3: H25-N1-N2-C3 34°; N1-N2-C3-C4 -158°; C6-C7-C8-C9 -173°; C8-C9-C10-C11 106°; C9-C10-C11-F12 175° | 0.037
- 4: H25-N1-N2-C3 34°; N1-N2-C3-C4 25°; C6-C7-C8-C9 17°; C8-C9-C10-C11 127°; C9-C10-C11-F12 177° | 0.109
- 5: H25-N1-N2-C3 33°; N1-N2-C3-C4 25°; C6-C7-C8-C9 158°; C8-C9-C10-C11 110°; C9-C10-C11-F12 65° | 0.120

### COC(=O)c1cc2cccc(OC)c2[nH]1

- 1: C1-O2-C3-O4 0°; O2-C3-C5-C6 0°; C10-C11-O12-C13 0° | 0.000
- 2: C1-O2-C3-O4 0°; O2-C3-C5-C6 180°; C10-C11-O12-C13 0° | 0.045